**Computed bond strengths (isolated molecules, 298.15 K, from a machine-learned potential, ±0.02 eV)**

N#CCC(N)CBr

bond	radicals formed	bond dissociation enthalpy (eV)
C-C	[C]#N + [CH2]C(N)CBr	5.275
C-C	[CH2]C#N + N[CH]CBr	3.086
C-N	N#CC[CH]CBr + amino radical, [NH2]	3.716
C-C	N#CC[CH]N + [CH2]Br	3.627
C-Br	[CH2]C(N)CC#N + bromine atom, [Br]	3.111
C-H	N#C[CH]C(N)CBr + hydrogen atom, [H]	4.090
C-H	N#CC[C](N)CBr + hydrogen atom, [H]	3.763
N-H	N#CCC([NH])CBr + hydrogen atom, [H]	4.438
C-H	N#CCC(N)[CH]Br + hydrogen atom, [H]	4.320

N#CCC(N)CC(=O)O

bond	radicals formed	bond dissociation enthalpy (eV)
C-C	[C]#N + [CH2]C(N)CC(=O)O	5.277
C-C	[CH2]C#N + N[CH]CC(=O)O	3.328
C-N	N#CC[CH]CC(=O)O + amino radical, [NH2]	3.841
C-C	N#CC[CH]N + [CH2]C(=O)O	3.485
C-C	[CH2]C(N)CC#N + O=[C]O	4.079
C-O	N#CCC(N)C[C]=O + hydroxyl radical, [OH]	4.786
C-H	N#C[CH]C(N)CC(=O)O + hydrogen atom, [H]	4.085
C-H	N#CC[C](N)CC(=O)O + hydrogen atom, [H]	3.982
N-H	N#CCC([NH])CC(=O)O + hydrogen atom, [H]	4.406
C-H	N#CCC(N)[CH]C(=O)O + hydrogen atom, [H]	4.173
O-H	N#CCC(N)CC([O])=O + hydrogen atom, [H]	4.823